Calculated isomers (gas phase, 298.15 K)

C8H8F2S (±0.02 eV):

isomer: relative enthalpy (eV)
- C=C(C)c1ccc(C(F)F)s1: 0.523
- CSc1cccc(C(F)F)c1: 0.000

C8H13N (±0.008 eV):

- C=C[C@@H]1C=CCC[C@@H]1N: 0.063
- C=C[C@@H]1C=CCC[C@H]1N: 0.000

C4H9FO4S (±0.009 eV):

- CS(=O)(=O)[C@@H](O)[C@@H](O)CF: 0.093
- CS(=O)(=O)[C@@H](O)[C@H](O)CF: 0.000

C3HClN2O3 (±0.018 eV):

- O=[N+]([O-])c1cc(Cl)no1: 1.141
- O=[N+]([O-])c1cc(Cl)on1: 1.108
- O=[N+]([O-])c1coc(Cl)n1: 0.000